Conformers, computed (gas phase, atoms numbered as in the SMILES, hydrogens last, ±0.4 kJ/mol)

C=C[C@H]1C[C@H]1CCl

conformer: shape | energy above the lowest (kJ/mol)
1: C1-C2-C3-C4 20°; C4-C5-C6-Cl7 153° | 0.0
2: C1-C2-C3-C4 18°; C4-C5-C6-Cl7 -80° | 2.6
3: C1-C2-C3-C4 -146°; C4-C5-C6-Cl7 160° | 8.7
4: C1-C2-C3-C4 -147°; C4-C5-C6-Cl7 -86° | 10.4

C=C[C@H]1C[C@H]1N

1: C1-C2-C3-C4 144°; C4-C5-N6-H14 -85° | 0.0
2: C1-C2-C3-C4 11°; C4-C5-N6-H14 50° | 9.2
3: C1-C2-C3-C4 -124°; C4-C5-N6-H14 47° | 14.7

C=C[C@H]1C[C@@H]1N

1: C1-C2-C3-C4 13°; C4-C5-N6-H14 83° | 0.0
2: C1-C2-C3-C4 -86°; C4-C5-N6-H14 85° | 2.2
3: C1-C2-C3-C4 6°; C4-C5-N6-H14 -26° | 6.7
4: C1-C2-C3-C4 16°; C4-C5-N6-H14 74° | 8.6
5: C1-C2-C3-C4 -92°; C4-C5-N6-H14 70° | 10.5

C=C[C@H]1C[C@H]1P(C)C

1: C1-C2-C3-C4 148°; C4-C5-P6-C7 159° | 0.0
2: C1-C2-C3-C4 22°; C4-C5-P6-C7 162° | 7.7
3: C1-C2-C3-C4 27°; C4-C5-P6-C7 1° | 16.3
4: C1-C2-C3-C4 154°; C4-C5-P6-C7 33° | 17.9
5: C1-C2-C3-C4 -117°; C4-C5-P6-C7 11° | 19.2

C=C[C@H]1C[C@@H]1P(C)C

1: C1-C2-C3-C4 18°; C4-C5-P6-C7 97° | 0.0
2: C1-C2-C3-C4 -90°; C4-C5-P6-C7 -165° | 0.1
3: C1-C2-C3-C4 -28°; C4-C5-P6-C7 -163° | 2.0
4: C1-C2-C3-C4 20°; C4-C5-P6-C7 -36° | 8.3
5: C1-C2-C3-C4 -90°; C4-C5-P6-C7 -35° | 8.5

C=C[C@H]1C[C@H]1S(C)(=O)=O

1: C1-C2-C3-C4 151°; C4-C5-S6-C7 139° | 0.0
2: C1-C2-C3-C4 147°; C4-C5-S6-C7 -88° | 6.8
3: C1-C2-C3-C4 34°; C4-C5-S6-C7 -95° | 15.4
4: C1-C2-C3-C4 33°; C4-C5-S6-C7 6° | 20.8
5: C1-C2-C3-C4 -122°; C4-C5-S6-C7 23° | 27.2